Geometry and vibrations, calculated (gas phase, Å, at the energy minimum):

O=S(=O)([C@H]1CC[C@H]2CCOC[C@H]2SC1)[C@@H]1Cc2cncnc2N1, C15H21N3O3S2:

44
C15H21N3O3S2
O -0.35 -4.18 0.04
S -0.95 -3.13 -0.74
O -2.17 -3.36 -1.47
C -1.29 -1.75 0.38
C -0.08 -1.37 1.26
C 0.32 0.11 1.28
C -0.53 1.03 2.16
C 0.28 2.24 2.63
C 0.54 3.21 1.49
O -0.68 3.67 0.93
C -1.45 2.60 0.40
C -1.79 1.58 1.49
S -2.99 0.35 0.90
C -2.05 -0.62 -0.30
C 0.26 -2.71 -2.04
C 1.72 -2.51 -1.57
C 1.86 -1.02 -1.61
C 2.77 -0.11 -1.14
N 2.62 1.21 -1.35
C 1.53 1.59 -2.01
N 0.56 0.81 -2.52
C 0.76 -0.48 -2.30
N -0.07 -1.49 -2.73
H -2.02 -2.29 1.00
H 0.79 -1.95 0.94
H -0.28 -1.69 2.28
H 1.34 0.15 1.67
H 0.40 0.51 0.26
H -0.84 0.45 3.04
H -0.27 2.77 3.41
H 1.23 1.91 3.06
H 1.15 2.73 0.71
H 1.06 4.09 1.83
H -2.37 3.04 0.01
H -0.92 2.13 -0.43
H -2.37 2.11 2.25
H -2.80 -1.05 -0.96
H -1.41 0.03 -0.88
H 0.14 -3.59 -2.68
H 2.39 -2.98 -2.30
H 1.90 -2.98 -0.61
H 3.66 -0.42 -0.59
H 1.41 2.65 -2.17
H -1.01 -1.30 -3.04

Vibrational wavenumbers, cm⁻¹: 38, 40, 68, 75, 115, 121, 130, 144, 170, 186, 205, 231, 256, 260, 288, 303, 316, 317, 337, 356, 369, 387, 397, 401, 430, 483, 498, 501, 529, 538, 550, 578, 595, 608, 635, 646, 748, 764, 766, 783, 798, 805, 839, 855, 867, 894, 909, 937, 941, 952, 967, 981, 990, 991, 1007, 1013, 1044, 1060, 1082, 1096, 1106, 1115, 1142, 1147, 1164, 1168, 1174, 1189, 1201, 1216, 1230, 1238, 1245, 1252, 1263, 1281, 1287, 1294, 1301, 1311, 1324, 1334, 1342, 1343, 1348, 1355, 1360, 1370, 1375, 1390, 1401, 1410, 1414, 1429, 1452, 1472, 1484, 1487, 1494, 1503, 1510, 1512, 1517, 1632, 1655, 3000, 3002, 3028, 3030, 3036, 3037, 3044, 3059, 3062, 3078, 3084, 3084, 3099, 3106, 3111, 3119, 3128, 3139, 3175, 3186, 3630
Zero-point energy: 228.2 kcal/mol
Entropy at 298.15 K (vibrations below 60 cm^-1 counted as 60): 595.8 J/(mol K)
Rotational constants (GHz): 0.341, 0.217, 0.166

O=S(=O)([C@H]1CC[C@H]2CCOC[C@@H]2SC1)[C@H]1Cc2cncnc2N1, C15H21N3O3S2:

44
C15H21N3O3S2
O -1.65 1.61 -1.69
S -1.44 0.21 -1.96
O -0.97 -0.21 -3.25
C -0.34 -0.47 -0.68
C 1.09 -0.46 -1.21
C 1.81 0.90 -1.20
C 2.67 1.14 0.04
C 3.62 2.32 -0.18
C 4.46 2.57 1.06
O 3.65 2.81 2.20
C 2.82 1.71 2.48
C 1.87 1.41 1.32
S 0.78 0.06 1.84
C -0.55 0.28 0.64
C -3.06 -0.59 -1.75
C -2.99 -2.13 -1.83
C -3.11 -2.52 -0.39
C -2.94 -3.69 0.32
N -3.14 -3.73 1.66
C -3.50 -2.60 2.24
N -3.70 -1.39 1.66
C -3.50 -1.40 0.36
N -3.65 -0.31 -0.46
H -0.66 -1.51 -0.57
H 1.07 -0.86 -2.23
H 1.65 -1.17 -0.60
H 1.10 1.72 -1.33
H 2.47 0.94 -2.06
H 3.27 0.24 0.22
H 4.27 2.12 -1.03
H 3.05 3.22 -0.41
H 5.09 3.45 0.95
H 5.11 1.70 1.25
H 3.43 0.82 2.69
H 2.26 1.96 3.37
H 1.24 2.29 1.17
H -1.46 -0.06 1.14
H -0.65 1.35 0.45
H -3.62 -0.14 -2.57
H -2.08 -2.46 -2.32
H -3.84 -2.49 -2.41
H -2.63 -4.61 -0.15
H -3.66 -2.63 3.31
H -3.66 0.63 -0.09

Vibrational wavenumbers, cm⁻¹: 21, 26, 45, 54, 82, 112, 119, 136, 179, 207, 226, 229, 243, 252, 270, 305, 318, 323, 327, 337, 378, 387, 387, 412, 456, 476, 484, 491, 498, 524, 563, 579, 588, 596, 645, 655, 743, 753, 765, 775, 799, 818, 840, 865, 886, 895, 910, 921, 940, 949, 976, 982, 991, 1001, 1013, 1025, 1036, 1071, 1096, 1107, 1110, 1127, 1139, 1144, 1158, 1173, 1179, 1188, 1192, 1200, 1217, 1239, 1243, 1258, 1266, 1273, 1293, 1299, 1305, 1311, 1319, 1325, 1329, 1343, 1346, 1352, 1361, 1378, 1382, 1394, 1402, 1405, 1417, 1421, 1451, 1474, 1480, 1487, 1492, 1499, 1501, 1511, 1511, 1633, 1657, 2975, 2980, 2993, 3028, 3029, 3034, 3054, 3063, 3064, 3074, 3075, 3080, 3084, 3112, 3114, 3115, 3116, 3133, 3176, 3195, 3625
Zero-point energy: 227.9 kcal/mol
Entropy at 298.15 K (vibrations below 60 cm^-1 counted as 60): 605.1 J/(mol K)
Rotational constants (GHz): 0.419, 0.143, 0.119

O=S(=O)([C@H]1CC[C@H]2CCSCC[C@H]2C1)[C@@H](CO)N1CCC1, C15H27NO3S2:

48
C15H27NO3S2
O -0.80 2.11 1.97
S -0.79 0.68 1.79
O -0.06 -0.13 2.72
C -0.24 0.31 0.12
C -0.32 1.53 -0.79
C 0.18 1.17 -2.19
C 1.63 0.67 -2.15
C 2.57 1.80 -1.70
C 3.91 1.86 -2.43
S 4.90 0.34 -2.39
C 4.26 -0.54 -0.94
C 3.00 -1.35 -1.23
C 1.67 -0.58 -1.25
C 1.18 -0.27 0.17
C -2.51 0.14 1.85
C -3.39 0.94 0.89
O -3.50 2.30 1.24
N -2.57 -1.27 1.53
C -3.91 -1.91 1.58
C -3.24 -3.17 2.13
C -2.07 -2.25 2.52
H -0.92 -0.48 -0.22
H 0.28 2.33 -0.36
H -1.35 1.90 -0.85
H -0.46 0.39 -2.62
H 0.11 2.04 -2.83
H 1.92 0.36 -3.16
H 2.08 2.76 -1.89
H 2.74 1.77 -0.63
H 4.50 2.68 -2.01
H 3.75 2.07 -3.48
H 5.07 -1.23 -0.69
H 4.15 0.14 -0.10
H 2.91 -2.13 -0.47
H 3.14 -1.85 -2.19
H 0.94 -1.28 -1.67
H 1.85 0.44 0.67
H 1.19 -1.17 0.77
H -2.80 0.37 2.89
H -3.03 0.80 -0.13
H -4.39 0.52 0.94
H -2.62 2.63 1.44
H -4.56 -1.44 2.32
H -4.43 -1.96 0.62
H -3.76 -3.69 2.93
H -2.97 -3.87 1.35
H -1.06 -2.59 2.35
H -2.16 -1.88 3.55

Vibrational wavenumbers, cm⁻¹: 16, 31, 37, 61, 75, 82, 126, 143, 155, 169, 187, 209, 219, 226, 248, 269, 279, 301, 314, 324, 341, 351, 394, 407, 416, 429, 437, 468, 482, 527, 542, 557, 588, 629, 660, 698, 714, 734, 784, 797, 814, 833, 846, 866, 870, 905, 916, 935, 942, 955, 956, 984, 994, 999, 1008, 1020, 1044, 1062, 1086, 1094, 1104, 1114, 1119, 1121, 1140, 1142, 1150, 1154, 1157, 1191, 1200, 1212, 1216, 1227, 1231, 1237, 1238, 1257, 1270, 1278, 1289, 1290, 1300, 1313, 1317, 1326, 1327, 1329, 1342, 1351, 1353, 1366, 1374, 1381, 1386, 1392, 1395, 1411, 1420, 1465, 1472, 1482, 1487, 1492, 1495, 1496, 1505, 1506, 1510, 1527, 1533, 2947, 2988, 2996, 3014, 3017, 3018, 3023, 3026, 3032, 3036, 3048, 3050, 3056, 3058, 3072, 3074, 3083, 3094, 3096, 3100, 3102, 3105, 3106, 3108, 3131, 3162, 3725
Zero-point energy: 263.3 kcal/mol
Entropy at 298.15 K (vibrations below 60 cm^-1 counted as 60): 619.8 J/(mol K)
Rotational constants (GHz): 0.523, 0.138, 0.125